Vibrations of C1CN[C@H]2NCN[C@H]3OCC[C@@]23C1, C9H17N3O, computed (isolated molecules, harmonic)

Harmonic vibrations (cm^-1): 113, 124, 166, 206, 228, 293, 309, 334, 372, 398, 436, 471, 503, 543, 567, 623, 648, 689, 773, 780, 831, 852, 875, 894, 899, 910, 953, 956, 986, 993, 1022, 1040, 1068, 1084, 1094, 1113, 1131, 1161, 1176, 1188, 1193, 1206, 1235, 1244, 1253, 1267, 1301, 1309, 1335, 1349, 1355, 1368, 1370, 1383, 1394, 1395, 1426, 1431, 1459, 1474, 1486, 1492, 1503, 1510, 1522, 1534, 1542, 2889, 2932, 3003, 3018, 3018, 3045, 3047, 3066, 3082, 3088, 3096, 3103, 3109, 3136, 3528, 3532, 3539
Zero-point energy: 170.6 kcal/mol
Entropy at 298.15 K (vibrations below 60 cm^-1 counted as 60): 411.4 J/(mol K)
Rotational constants (GHz): 1.284, 0.813, 0.621